Conformers (computed, gas phase, atoms numbered as in the SMILES, hydrogens last, machine-learned potential, ±0.4 kJ/mol)

**NCCO[SiH2]C(F)F**

conformer	shape	energy above the lowest (kJ/mol)
1	H9-N1-C2-C3 -170°; N1-C2-C3-O4 63°; C2-C3-O4-Si5 -72°; C3-O4-Si5-C6 98°; O4-Si5-C6-F7 169°	0.0
2	H9-N1-C2-C3 -63°; N1-C2-C3-O4 63°; C2-C3-O4-Si5 -170°; C3-O4-Si5-C6 -73°; O4-Si5-C6-F7 177°	4.3
3	H9-N1-C2-C3 -180°; N1-C2-C3-O4 -63°; C2-C3-O4-Si5 -174°; C3-O4-Si5-C6 -68°; O4-Si5-C6-F7 -180°	4.9
4	H9-N1-C2-C3 65°; N1-C2-C3-O4 59°; C2-C3-O4-Si5 116°; C3-O4-Si5-C6 -70°; O4-Si5-C6-F7 178°	6.4
5	H9-N1-C2-C3 -62°; N1-C2-C3-O4 -60°; C2-C3-O4-Si5 -168°; C3-O4-Si5-C6 -64°; O4-Si5-C6-F7 62°	6.8

17
NCCO[SiH2]C(F)F conformer 1, 0.0 kJ/mol
N -0.2958 -1.2929 -0.8497
C -0.7589 -0.1431 -1.6241
C -1.3877 0.8644 -0.6887
O -0.4555 1.3806 0.2371
Si 0.2003 0.5950 1.5075
C 1.9319 -0.1331 1.1708
F 2.4461 -0.5453 2.3796
F 2.7728 0.8410 0.6953
H 0.2655 -1.9084 -1.4223
H -1.0843 -1.8382 -0.5245
H 0.1052 0.3166 -2.1032
H -1.4834 -0.3967 -2.4056
H -1.7790 1.7069 -1.2571
H -2.2250 0.3990 -0.1563
H 0.4365 1.6093 2.5466
H -0.6796 -0.4784 2.0064
H 1.9908 -0.9769 0.4880

17
NCCO[SiH2]C(F)F conformer 2, 4.3 kJ/mol
N 2.7132 -0.8627 0.0465
C 2.0348 0.1886 0.7941
C 0.7696 0.5795 0.0755
O -0.1007 -0.5568 0.0553
Si -1.4598 -0.6223 -0.8373
C -2.8029 0.4835 -0.0551
F -3.9196 0.4824 -0.8505
F -2.3547 1.7820 0.0077
H 2.1243 -1.6846 0.0231
H 3.5718 -1.1285 0.5076
H 1.7765 -0.0921 1.8214
H 2.6843 1.0633 0.8399
H 0.2771 1.4091 0.5847
H 1.0059 0.8754 -0.9492
H -1.2533 -0.1194 -2.2070
H -1.9423 -2.0091 -0.8084
H -3.1241 0.2117 0.9516

17
NCCO[SiH2]C(F)F conformer 3, 4.9 kJ/mol
N -0.2774 2.2581 -1.3212
C -1.4148 1.4166 -0.9706
C -0.9785 0.3815 0.0340
O 0.0121 -0.4458 -0.5840
Si 0.6484 -1.7696 0.1162
C 1.7172 -1.2804 1.6182
F 2.2423 -2.4121 2.1883
F 0.9253 -0.6825 2.5696
H -0.5508 2.9605 -1.9938
H 0.4310 1.6867 -1.7631
H -2.1826 2.0376 -0.5079
H -1.8675 0.9023 -1.8257
H -0.5495 0.8715 0.9088
H -1.8278 -0.2314 0.3457
H -0.3887 -2.6777 0.6394
H 1.5135 -2.4153 -0.8789
H 2.5478 -0.6000 1.4250

17
NCCO[SiH2]C(F)F conformer 4, 6.4 kJ/mol
N 1.4471 0.3570 -2.2420
C 1.6072 0.1975 -0.8049
C 0.7020 1.0728 0.0393
O -0.6647 0.7922 -0.2749
Si -1.7165 0.1720 0.8003
C -1.2681 -1.6421 1.1841
F -2.1284 -2.1373 2.1285
F -0.0039 -1.6946 1.7250
H 1.7176 1.2909 -2.5226
H 0.4694 0.2567 -2.4833
H 1.4208 -0.8463 -0.5485
H 2.6439 0.4099 -0.5397
H 0.8981 0.9045 1.1021
H 0.8757 2.1269 -0.1823
H -1.6728 0.8764 2.0941
H -3.0487 0.1982 0.1838
H -1.2787 -2.3349 0.3411

**NCCO[SiH2]C1CC1**

conformer	shape	energy above the lowest (kJ/mol)
1	H9-N1-C2-C3 176°; N1-C2-C3-O4 -62°; C2-C3-O4-Si5 178°; C3-O4-Si5-C6 62°; O4-Si5-C6-C7 -85°	0.0
2	H9-N1-C2-C3 53°; N1-C2-C3-O4 -60°; C2-C3-O4-Si5 180°; C3-O4-Si5-C6 60°; O4-Si5-C6-C7 -87°	0.4
3	H9-N1-C2-C3 -54°; N1-C2-C3-O4 60°; C2-C3-O4-Si5 -179°; C3-O4-Si5-C6 60°; O4-Si5-C6-C7 -155°	0.6
4	H9-N1-C2-C3 -63°; N1-C2-C3-O4 -58°; C2-C3-O4-Si5 -101°; C3-O4-Si5-C6 62°; O4-Si5-C6-C7 -155°	1.5
5	H9-N1-C2-C3 53°; N1-C2-C3-O4 -59°; C2-C3-O4-Si5 179°; C3-O4-Si5-C6 -178°; O4-Si5-C6-C7 152°	2.1

**NCCO[SiH2]F**

conformer	shape	energy above the lowest (kJ/mol)
1	H7-N1-C2-C3 -165°; N1-C2-C3-O4 -66°; C2-C3-O4-Si5 95°; C3-O4-Si5-F6 -91°	0.0
2	H7-N1-C2-C3 64°; N1-C2-C3-O4 -63°; C2-C3-O4-Si5 165°; C3-O4-Si5-F6 71°	1.5
3	H7-N1-C2-C3 -63°; N1-C2-C3-O4 -60°; C2-C3-O4-Si5 -166°; C3-O4-Si5-F6 -69°	2.7
4	H7-N1-C2-C3 60°; N1-C2-C3-O4 -63°; C2-C3-O4-Si5 -113°; C3-O4-Si5-F6 71°	3.1
5	H7-N1-C2-C3 -165°; N1-C2-C3-O4 -176°; C2-C3-O4-Si5 -101°; C3-O4-Si5-F6 67°	7.0

14
NCCO[SiH2]F conformer 1, 0.0 kJ/mol
N 0.9390 -0.8629 -1.0647
C -0.3873 -1.2895 -0.6323
C -1.1744 -0.1027 -0.1304
O -0.5962 0.4269 1.0587
Si 0.4567 1.6476 1.1637
F 1.9533 1.1094 1.1157
H 1.3775 -1.5788 -1.6254
H 1.5435 -0.7048 -0.2695
H -0.3749 -2.0600 0.1455
H -0.9167 -1.6975 -1.4944
H -2.1935 -0.3981 0.1163
H -1.2026 0.6665 -0.9059
H 0.2862 2.2629 2.4807
H 0.2893 2.5810 0.0420

14
NCCO[SiH2]F conformer 2, 1.5 kJ/mol
N 1.6648 -0.3560 1.2456
C 0.2421 -0.5439 1.5002
C -0.5028 -0.5802 0.1907
O -0.3494 0.6873 -0.4506
Si -0.6916 0.9417 -2.0107
F -2.2596 0.8905 -2.2531
H 1.8064 0.5456 0.8095
H 2.1820 -0.3468 2.1135
H -0.2039 0.2337 2.1298
H 0.0980 -1.5029 1.9995
H -1.5629 -0.7730 0.3614
H -0.0884 -1.3662 -0.4452
H -0.2206 2.2871 -2.3391
H -0.1141 -0.1169 -2.8514

14
NCCO[SiH2]F conformer 3, 2.7 kJ/mol
N 0.3969 -2.2778 0.2270
C 0.5370 -1.3066 -0.8456
C 0.5736 0.1399 -0.3973
O -0.6461 0.4340 0.2817
Si -1.1429 1.9315 0.6351
F -0.2093 2.5844 1.7402
H 1.1955 -2.2330 0.8467
H -0.4148 -2.0437 0.7840
H -0.2983 -1.4345 -1.5345
H 1.4507 -1.5221 -1.4012
H 0.6906 0.8033 -1.2596
H 1.4111 0.3047 0.2851
H -1.0500 2.8054 -0.5440
H -2.4940 1.8145 1.1824

14
NCCO[SiH2]F conformer 4, 3.1 kJ/mol
N 2.1301 -0.4928 -0.3006
C 0.8824 -0.4093 -1.0492
C 0.0658 0.7472 -0.5275
O -0.2837 0.5105 0.8385
Si -1.7964 0.2489 1.3424
F -2.3137 -1.1735 0.8597
H 1.9209 -0.6402 0.6782
H 2.6758 -1.2855 -0.6079
H 0.2711 -1.3179 -1.0023
H 1.1147 -0.2165 -2.0976
H -0.8327 0.8825 -1.1359
H 0.6568 1.6610 -0.5581
H -1.7723 0.2538 2.8047
H -2.7189 1.2319 0.7556

**NCCO[SiH2][N+](=O)[O-]**

conformer	shape	energy above the lowest (kJ/mol)
1	H9-N1-C2-C3 -81°; N1-C2-C3-O4 -50°; C2-C3-O4-Si5 41°; C3-O4-Si5-N6 -80°; O4-Si5-N6-O7 -177°	0.0
2	H9-N1-C2-C3 175°; N1-C2-C3-O4 63°; C2-C3-O4-Si5 -162°; C3-O4-Si5-N6 -70°; O4-Si5-N6-O7 -171°	18.7
3	H9-N1-C2-C3 -179°; N1-C2-C3-O4 -63°; C2-C3-O4-Si5 -128°; C3-O4-Si5-N6 66°; O4-Si5-N6-O7 169°	19.9
4	H9-N1-C2-C3 56°; N1-C2-C3-O4 -61°; C2-C3-O4-Si5 169°; C3-O4-Si5-N6 -67°; O4-Si5-N6-O7 -175°	20.1

16
NCCO[SiH2][N+](=O)[O-] conformer 1, 0.0 kJ/mol
N 0.2904 -0.1475 1.1620
C 1.4685 0.2191 0.3752
C 1.0143 1.3229 -0.5544
O -0.1629 0.9204 -1.2229
Si -1.4296 0.1256 -0.5832
N -1.2933 -1.7191 -0.3687
O -2.3101 -2.2552 0.0709
O -0.2689 -2.3355 -0.6640
H 0.1426 0.4965 1.9288
H 0.3746 -1.0782 1.5482
H 1.7556 -0.6518 -0.2096
H 2.3198 0.5425 0.9771
H 1.7691 1.5421 -1.3065
H 0.8151 2.2388 0.0095
H -2.3475 0.0939 -1.7320
H -2.1375 0.6853 0.5696

16
NCCO[SiH2][N+](=O)[O-] conformer 2, 18.7 kJ/mol
N 0.8891 -0.8424 -2.3090
C 0.7310 -1.5700 -1.0559
C 0.6277 -0.5940 0.0864
O -0.5523 0.2019 -0.1087
Si -0.8360 1.6019 0.6248
N -1.1732 1.3046 2.4150
O -1.5730 2.2990 3.0235
O -0.9716 0.2068 2.9282
H 1.0401 -1.4845 -3.0744
H 0.0363 -0.3391 -2.5140
H -0.1422 -2.2306 -1.0305
H 1.6176 -2.1830 -0.8919
H 0.5433 -1.1109 1.0414
H 1.5046 0.0571 0.0934
H -2.0655 2.1858 0.1010
H 0.3239 2.4972 0.6707

16
NCCO[SiH2][N+](=O)[O-] conformer 3, 19.9 kJ/mol
N -0.8719 -1.8295 1.6226
C 0.3815 -1.2454 1.1592
C 0.2348 0.2518 1.0763
O -0.7677 0.5673 0.0935
Si -0.5728 1.5820 -1.1332
N 0.6715 0.8934 -2.3133
O 0.7374 1.4963 -3.3856
O 1.3853 -0.0576 -2.0032
H -0.7866 -2.8337 1.6943
H -1.5982 -1.6460 0.9426
H 1.1610 -1.4644 1.8901
H 0.7192 -1.6118 0.1852
H 1.1879 0.7103 0.8067
H -0.1091 0.6506 2.0290
H -1.8132 1.6735 -1.8941
H 0.0408 2.8634 -0.7700

16
NCCO[SiH2][N+](=O)[O-] conformer 4, 20.1 kJ/mol
N -2.2404 1.0359 0.3225
C -1.7385 -0.0455 1.1519
C -0.2710 -0.3691 0.9646
O -0.0727 -0.7808 -0.3964
Si 1.3530 -0.9721 -1.1095
N 2.1853 0.6685 -1.2706
O 3.2449 0.6212 -1.8983
O 1.7153 1.6875 -0.7708
H -2.0613 0.8266 -0.6507
H -1.7460 1.8949 0.5271
H -2.3229 -0.9416 0.9426
H -1.8997 0.2078 2.2008
H 0.0354 -1.1800 1.6290
H 0.3394 0.5137 1.1640
H 2.3266 -1.7387 -0.3262
H 1.1525 -1.4283 -2.4800

**NCCO[SiH2][SiH3]**

conformer	shape	energy above the lowest (kJ/mol)
1	H7-N1-C2-C3 -80°; N1-C2-C3-O4 -65°; C2-C3-O4-Si5 64°; C3-O4-Si5-Si6 45°	0.0
2	H7-N1-C2-C3 179°; N1-C2-C3-O4 -63°; C2-C3-O4-Si5 179°; C3-O4-Si5-Si6 -179°	0.1
3	H7-N1-C2-C3 162°; N1-C2-C3-O4 -64°; C2-C3-O4-Si5 71°; C3-O4-Si5-Si6 -102°	0.6
4	H7-N1-C2-C3 -54°; N1-C2-C3-O4 60°; C2-C3-O4-Si5 -179°; C3-O4-Si5-Si6 179°	0.7
5	H7-N1-C2-C3 180°; N1-C2-C3-O4 -63°; C2-C3-O4-Si5 162°; C3-O4-Si5-Si6 -64°	1.1

17
NCCO[SiH2][SiH3] conformer 1, 0.0 kJ/mol
N -0.1320 -1.4607 0.6965
C -1.4520 -1.2811 0.0983
C -1.3996 -0.1036 -0.8497
O -1.1468 1.1047 -0.1698
Si 0.2058 1.5054 0.6773
Si 2.2062 0.9816 -0.4089
H 0.4882 -1.9523 0.0672
H -0.1811 -1.9952 1.5515
H -2.1613 -1.0512 0.8928
H -1.8217 -2.1619 -0.4375
H -2.3532 0.0083 -1.3650
H -0.6269 -0.2790 -1.6081
H 0.1385 2.9832 0.7384
H 0.2091 1.0259 2.0729
H 3.3358 1.4208 0.4416
H 2.3928 -0.4558 -0.7033
H 2.2982 1.7107 -1.6942

17
NCCO[SiH2][SiH3] conformer 2, 0.1 kJ/mol
N 2.0783 0.6872 1.5649
C 0.7236 1.0264 1.9821
C -0.2378 -0.0088 1.4570
O -0.2110 0.0342 0.0317
Si -1.1331 -0.9910 -0.8609
Si -0.7103 -0.5316 -3.1002
H 2.7337 1.3838 1.8909
H 2.1213 0.6922 0.5541
H 0.3864 2.0121 1.6421
H 0.6782 1.0139 3.0717
H 0.0667 -1.0008 1.8002
H -1.2501 0.1995 1.8141
H -2.5673 -0.7983 -0.5360
H -0.8045 -2.3985 -0.5316
H 0.7162 -0.7483 -3.4157
H -1.0655 0.8645 -3.4251
H -1.5249 -1.4364 -3.9391

17
NCCO[SiH2][SiH3] conformer 3, 0.6 kJ/mol
N 0.3107 0.8307 1.2752
C 0.8871 1.5951 0.1731
C -0.0921 1.5983 -0.9799
O -0.3051 0.2996 -1.4847
Si -1.1360 -0.9013 -0.7256
Si 0.1703 -2.5384 0.2983
H 1.0157 0.5503 1.9417
H -0.3748 1.3815 1.7749
H 1.8003 1.0957 -0.1494
H 1.1429 2.6284 0.4319
H -1.0427 2.0336 -0.6500
H 0.2910 2.2077 -1.7981
H -1.8496 -1.6063 -1.8175
H -2.1595 -0.3462 0.1873
H -0.7278 -3.6158 0.7769
H 1.0888 -3.1370 -0.6968
H 0.9809 -2.0759 1.4428

17
NCCO[SiH2][SiH3] conformer 4, 0.7 kJ/mol
N -2.4304 0.9693 0.9864
C -2.3652 0.1407 -0.2067
C -1.0657 0.2327 -0.9803
O -0.0016 -0.1845 -0.1315
Si 1.5541 -0.1836 -0.6602
Si 2.8713 -0.9243 1.1065
H -1.6371 0.7605 1.5789
H -2.3567 1.9476 0.7382
H -3.1871 0.4113 -0.8712
H -2.5166 -0.8975 0.0896
H -1.1067 -0.4072 -1.8678
H -0.8925 1.2643 -1.3059
H 1.9450 1.1809 -1.0901
H 1.6937 -1.0602 -1.8479
H 4.2894 -0.9361 0.6892
H 2.7252 -0.0226 2.2671
H 2.4811 -2.2912 1.5057

**NCO[SiH2]C1CCC1**

conformer	shape	energy above the lowest (kJ/mol)
1	H9-N1-C2-O3 -59°; N1-C2-O3-Si4 180°; C2-O3-Si4-C5 180°; O3-Si4-C5-C6 -52°	0.0
2	H9-N1-C2-O3 60°; N1-C2-O3-Si4 178°; C2-O3-Si4-C5 179°; O3-Si4-C5-C6 -50°	0.2
3	H9-N1-C2-O3 60°; N1-C2-O3-Si4 179°; C2-O3-Si4-C5 -174°; O3-Si4-C5-C6 69°	1.1
4	H9-N1-C2-O3 59°; N1-C2-O3-Si4 179°; C2-O3-Si4-C5 -179°; O3-Si4-C5-C6 173°	1.2
5	H9-N1-C2-O3 60°; N1-C2-O3-Si4 173°; C2-O3-Si4-C5 64°; O3-Si4-C5-C6 64°	1.9